Calculated bonds broken and formed (gas phase, 298.15 K, bond dissociation enthalpies in kJ/mol, machine-learned potential, ±2 kJ/mol)

CSC(O)C(=O)OCBr + hydrogen peroxide (OO) -> CSC(O)O + O=C(O)OCBr
Broken: C-C in CSC(O)C(=O)OCBr 360.4, O-O in hydrogen peroxide (OO) 209.5
Formed: C-O in CSC(O)O 395.1, C-O in O=C(O)OCBr 470.2
ΔH = 569.9 - 865.3 = -295.4 kJ/mol

CC(C)CN(C)C(=O)CC(F)(F)F + hydrogen chloride (Cl) -> CC(C)CCl + CNC(=O)CC(F)(F)F
Broken: C-N in CC(C)CN(C)C(=O)CC(F)(F)F 378.9, Cl-H in hydrogen chloride (Cl) 431.1
Formed: C-Cl in CC(C)CCl 357.7, N-H in CNC(=O)CC(F)(F)F 452.9
ΔH = 810.0 - 810.6 = -0.6 kJ/mol

Nc1ccc(CC[N+](=O)[O-])cc1 + chlorine (ClCl) -> hydrogen chloride (Cl) + Nc1ccc(C(Cl)C[N+](=O)[O-])cc1
Broken: H-C in Nc1ccc(CC[N+](=O)[O-])cc1 366.6, Cl-Cl in chlorine (ClCl) 242.0
Formed: H-Cl in hydrogen chloride (Cl) 431.1, C-Cl in Nc1ccc(C(Cl)C[N+](=O)[O-])cc1 294.8
ΔH = 608.6 - 725.9 = -117.3 kJ/mol